Bond strengths (computed, gas phase, 298.15 K, ±0.4 kcal/mol)

C=C(C)CC(N)=O

bond: radicals formed | bond dissociation enthalpy (kcal/mol)
C-C: [CH2]C(=C)C + N[C]=O | 74.8
C-H: C=C(C)[CH]C(N)=O + hydrogen atom, [H] | 88.1
C-H: [CH2]C(=C)CC(N)=O + hydrogen atom, [H] | 89.2
C-C: C=[C]C + [CH2]C(N)=O | 95.9
C-N: C=C(C)C[C]=O + amino radical, [NH2] | 99.2
C-C: C=[C]CC(N)=O + methyl radical, [CH3] | 100.1
C-H: [CH]=C(C)CC(N)=O + hydrogen atom, [H] | 112.1
N-H: C=C(C)CC([NH])=O + hydrogen atom, [H] | 113.2

CC(C)CC(=N)N

C-C: isopropyl radical, C[CH]C + [CH2]C(=N)N | 80.0
C-C: methyl radical, [CH3] + C[CH]CC(=N)N | 87.2
C-C: [CH2]C(C)C + N=[C]N | 88.7
C-H: CC(C)[CH]C(=N)N + hydrogen atom, [H] | 91.8
N-H: CC(C)CC(=[N])N + hydrogen atom, [H] | 94.6
C-N: CC(C)C[C]=N + amino radical, [NH2] | 95.0
C-H: C[C](C)CC(=N)N + hydrogen atom, [H] | 95.6
N-H: CC(C)CC([NH])=N + hydrogen atom, [H] | 99.2
C-H: [CH2]C(C)CC(=N)N + hydrogen atom, [H] | 100.9

COC(=O)C(O)C(=O)O

C-C: COC(=O)[CH]O + O=[C]O | 74.0
C-C: CO[C]=O + O=C(O)[CH]O | 74.7
C-H: COC(=O)[C](O)C(=O)O + hydrogen atom, [H] | 77.4
C-O: COC(=O)[CH]C(=O)O + hydroxyl radical, [OH] | 86.4
C-O: methyl radical, [CH3] + [O]C(=O)C(O)C(=O)O | 90.7
C-H: [CH2]OC(=O)C(O)C(=O)O + hydrogen atom, [H] | 100.7
C-O: methoxy radical, C[O] + O=[C]C(O)C(=O)O | 101.2
C-O: COC(=O)C(O)[C]=O + hydroxyl radical, [OH] | 109.4
O-H: COC(=O)C(O)C([O])=O + hydrogen atom, [H] | 111.5
O-H: COC(=O)C([O])C(=O)O + hydrogen atom, [H] | 112.6

CC(C)c1ncco1

C-C: methyl radical, [CH3] + C[CH]c1ncco1 | 76.6
C-H: C[C](C)c1ncco1 + hydrogen atom, [H] | 84.3
C-H: [CH2]C(C)c1ncco1 + hydrogen atom, [H] | 102.7
C-C: isopropyl radical, C[CH]C + [c]1ncco1 | 111.0
C-H: CC(C)c1n[c]co1 + hydrogen atom, [H] | 118.6
C-H: CC(C)c1nc[c]o1 + hydrogen atom, [H] | 121.0